Calculated reaction thermochemistry (gas phase, 298.15 K, from a machine-learned potential, ±3 kJ/mol)

| reaction | type | reaction enthalpy (kJ/mol) |
| --- | --- | --- |
| CS(=O)(=O)CO[SiH2]CF + ClCl ⇌ CS(=O)(=O)C(Cl)O[SiH2]CF + Cl | chlorination of a saturated carbon | -111 |
| CS(=O)(=O)CO[SiH2]CF + ClCl ⇌ CS(=O)(=O)CO[SiH2]C(F)Cl + Cl | chlorination of a saturated carbon | -129 |